**Calculated conformers (gas phase, atoms numbered as in the SMILES, hydrogens last, from a machine-learned potential, ±0.1 kcal/mol)**

**COC(=O)[C@@H]1N[C@H]1P(C)C**

conformer	shape	relative energy (kcal/mol)
1	C1-O2-C3-O4 1°; O2-C3-C5-N6 -159°; N6-C7-P8-C9 -64°	0.00
2	C1-O2-C3-O4 1°; O2-C3-C5-N6 -161°; N6-C7-P8-C9 172°	0.35
3	C1-O2-C3-O4 0°; O2-C3-C5-N6 -159°; N6-C7-P8-C9 -83°	0.36
4	C1-O2-C3-O4 1°; O2-C3-C5-N6 -162°; N6-C7-P8-C9 146°	0.76

**CC(C)(C)N1CC[C@@H](N)CC1=O**

conformer	shape	relative energy (kcal/mol)
1	C1-C2-N5-C6 143°; C7-C8-N9-H27 -69°	0.00
2	C1-C2-N5-C6 98°; C7-C8-N9-H27 174°	0.20
3	C1-C2-N5-C6 100°; C7-C8-N9-H27 -58°	0.75
4	C1-C2-N5-C6 23°; C7-C8-N9-H27 69°	1.41
5	C1-C2-N5-C6 -100°; C7-C8-N9-H27 -176°	2.18

**CN(C)C/C=N\CC(N)=O**

conformer	shape	relative energy (kcal/mol)
1	C1-N2-C4-C5 -167°; N2-C4-C5-N6 -165°; C5-N6-C7-C8 -176°; N6-C7-C8-N9 -2°; C7-C8-N9-H22 1°	0.00
2	C1-N2-C4-C5 -65°; N2-C4-C5-N6 -63°; C5-N6-C7-C8 -163°; N6-C7-C8-N9 -9°; C7-C8-N9-H22 4°	1.08

**COCc1nccc([N+](=O)[O-])n1**

conformer	shape	relative energy (kcal/mol)
1	C1-O2-C3-C4 77°; O2-C3-C4-N5 89°; C7-C8-N9-O10 -178°	0.00
2	C1-O2-C3-C4 179°; O2-C3-C4-N5 90°; C7-C8-N9-O10 177°	0.19
3	C1-O2-C3-C4 -74°; O2-C3-C4-N5 94°; C7-C8-N9-O10 175°	0.29

**C[C@@H]1Sc2ccccc2[C@@H]1C(=O)CC(=O)Nc1cccs1**

conformer	shape	relative energy (kcal/mol)
1	C9-C10-C11-O12 143°; C10-C11-C13-C14 -165°; C11-C13-C14-O15 170°; C13-C14-N16-C17 180°; C14-N16-C17-C18 -178°; hydrogen bond N16-H···O12 1.88 Å	0.00
2	C9-C10-C11-O12 152°; C10-C11-C13-C14 77°; C11-C13-C14-O15 46°; C13-C14-N16-C17 177°; C14-N16-C17-C18 -178°	0.05
3	C9-C10-C11-O12 -12°; C10-C11-C13-C14 121°; C11-C13-C14-O15 -135°; C13-C14-N16-C17 -179°; C14-N16-C17-C18 178°; hydrogen bond N16-H···O12 2.04 Å	0.63
4	C9-C10-C11-O12 146°; C10-C11-C13-C14 -130°; C11-C13-C14-O15 144°; C13-C14-N16-C17 180°; C14-N16-C17-C18 -178°; hydrogen bond N16-H···O12 1.96 Å	1.28

**C[C@@H]1Sc2ccccc2[C@H]1C(=O)CC(=O)Nc1cccs1**

conformer	shape	relative energy (kcal/mol)
1	C9-C10-C11-O12 125°; C10-C11-C13-C14 -149°; C11-C13-C14-O15 152°; C13-C14-N16-C17 -179°; C14-N16-C17-C18 -178°; hydrogen bond N16-H···O12 1.92 Å	0.00
2	C9-C10-C11-O12 -151°; C10-C11-C13-C14 171°; C11-C13-C14-O15 -173°; C13-C14-N16-C17 179°; C14-N16-C17-C18 -179°; hydrogen bond N16-H···O12 1.88 Å	0.02
3	C9-C10-C11-O12 -130°; C10-C11-C13-C14 -125°; C11-C13-C14-O15 140°; C13-C14-N16-C17 -180°; C14-N16-C17-C18 -180°; hydrogen bond N16-H···O12 2.00 Å	0.18
4	C9-C10-C11-O12 -146°; C10-C11-C13-C14 53°; C11-C13-C14-O15 66°; C13-C14-N16-C17 176°; C14-N16-C17-C18 -174°	1.32
5	C9-C10-C11-O12 -3°; C10-C11-C13-C14 134°; C11-C13-C14-O15 -145°; C13-C14-N16-C17 179°; C14-N16-C17-C18 179°; hydrogen bond N16-H···O12 1.96 Å	1.35